## Deprotonation enthalpies, calculated (gas phase, 298.15 K, ±0.5 kcal/mol)

### CC(=O)OC(C[SiH3])C(C)C

ion formed: atom | deprotonation enthalpy (kcal/mol)
[CH2-]C(=O)OC(C[SiH3])C(C)C: C | 367.3

### CC(=O)OC(C[SiH3])C1CO1

[CH2-]C(=O)OC(C[SiH3])C1CO1: C | 363.3